Tautomeric equilibria, computed (gas phase, 298.15 K, from a machine-learned potential, ±0.4 kcal/mol)

tautomer A: tautomer B | ΔH (A to B) (kcal/mol) | ΔG (A to B) (kcal/mol)
- NC(C(=O)O)C(F)(F)F: NC(=C(O)O)C(F)(F)F | 18.1 | 18.3
- NC(C(=O)O)C(F)(F)F: N=C(C(O)O)C(F)(F)F | 24.3 | 24.1
- O=CCNC(=O)NCS: O=C(NC=CO)NCS | 6.7 | 7.4
- O=CCNC(=O)NCS: O=CCN=C(O)NCS | 16.1 | 16.5
- O=CCNC(=O)NCS: O=CCNC(O)=NCS | 15.4 | 15.7
- O=CCNC(=O)NCS: OC=CN=C(O)NCS | 20.8 | 21.2
- C=Cc1ccc(N)cc1: CC=C1C=CC(=N)C=C1 | 15.6 | 15.5